**Isomers (computed, isolated molecules, 298.15 K, ±2 kJ/mol)**

**C10H9N3O**

isomer: enthalpy above the lowest of these (kJ/mol)
- O=C(Nc1ccccc1)c1ncc[nH]1: 0
- CC(=O)Nc1cnc2ccccc2n1: 2
- CC(=O)Nc1ccc2nnccc2c1: 104
- c1ccc(COc2ccncn2)nc1: 107
- O=C(Cc1cc[nH]c1)c1ccncn1: 118
- O=C(Cc1ccccn1)c1cc[nH]n1: 129
- O[C@H](c1ccccn1)c1cccnn1: 183
- O[C@H](c1ccnnc1)c1ccccn1: 197
- O[C@H](c1ccccc1)c1cncnn1: 204
- O[C@H](c1cccnc1)c1ccnnc1: 216
- CN(CC#N)c1cnc2cocc2c1: 250
- Cc1ccc2nncc(/C=N/O)c2c1: 297

**C18H24FN3OSi**

- CC(C)c1ncc(F)cc1OC/C=N/c1ccc([Si](C)(C)C)nc1: 0
- CC(C)c1ncc(F)cc1OC/C=N\c1ccc([Si](C)(C)C)nc1: 10